## Computed bond dissociation enthalpies (gas phase, 298.15 K, some bonds left out, from a machine-learned potential, ±2 kJ/mol)

### C#CC(N)C(=O)NCOC(C)=O

bond: radicals formed | bond dissociation enthalpy (kJ/mol)
C-C: [C]#C + CC(=O)OCNC(=O)[CH]N | 449
C-N: C#C[CH]C(=O)NCOC(C)=O + [NH2] (amino radical) | 294
C-C: C#C[CH]N + CC(=O)OCN[C]=O | 291
C-N: C#CC(N)[C]=O + CC(=O)OC[NH] | 421
C-N: C#CC(N)C([NH])=O + [CH2]OC(C)=O | 421
C-O: C#CC(N)C(=O)N[CH2] + CC([O])=O | 358
C-O: C#CC(N)C(=O)NC[O] + C[C]=O (acetyl radical) | 421
C-C: C#CC(N)C(=O)NCO[C]=O + [CH3] (methyl radical) | 398
C-H: [C]#CC(N)C(=O)NCOC(C)=O + [H] (hydrogen atom) | 559
C-H: C#C[C](N)C(=O)NCOC(C)=O + [H] (hydrogen atom) | 297
N-H: C#CC([NH])C(=O)NCOC(C)=O + [H] (hydrogen atom) | 427
N-H: C#CC(N)C(=O)[N]COC(C)=O + [H] (hydrogen atom) | 466
C-H: C#CC(N)C(=O)N[CH]OC(C)=O + [H] (hydrogen atom) | 413
C-H: C#CC(N)C(=O)NCOC([CH2])=O + [H] (hydrogen atom) | 413

### O=C(O)C1C=CNC=C1

C-O: O=[C]C1C=CNC=C1 + [OH] (hydroxyl radical) | 451
C-C: O=[C]O + [CH]1C=CNC=C1 | 265
C-H: O=C(O)[C]1C=CNC=C1 + [H] (hydrogen atom) | 257
C-H: O=C(O)C1[C]=CNC=C1 + [H] (hydrogen atom) | 479
C-H: O=C(O)C1C=[C]NC=C1 + [H] (hydrogen atom) | 470
N-H: O=C(O)C1C=C[N]C=C1 + [H] (hydrogen atom) | 346

### O=C1OC(Cl)CC1Cc1ccccc1

C-Cl: O=C1O[CH]CC1Cc1ccccc1 + [Cl] (chlorine atom) | 351
C-C: O=C1[CH]CC(Cl)O1 + [CH2]c1ccccc1 (benzyl radical) | 312
C-C: [CH2]C1CC(Cl)OC1=O + [c]1ccccc1 (phenyl radical) | 437
C-H: O=C1O[C](Cl)CC1Cc1ccccc1 + [H] (hydrogen atom) | 410
C-H: O=C1OC(Cl)[CH]C1Cc1ccccc1 + [H] (hydrogen atom) | 417
C-H: O=C1OC(Cl)C[C]1Cc1ccccc1 + [H] (hydrogen atom) | 385
C-H: O=C1OC(Cl)CC1[CH]c1ccccc1 + [H] (hydrogen atom) | 375
C-H: O=C1OC(Cl)CC1Cc1[c]cccc1 + [H] (hydrogen atom) | 470
C-H: O=C1OC(Cl)CC1Cc1c[c]ccc1 + [H] (hydrogen atom) | 472
C-H: O=C1OC(Cl)CC1Cc1cc[c]cc1 + [H] (hydrogen atom) | 473